Heats of reaction (calculated, gas phase, 298.15 K, ±0.03 eV):

| reaction | type | reaction enthalpy (eV) |
| --- | --- | --- |
| COCNC(=O)c1cccc(N)c1 + chlorine (ClCl) → COCNC(=O)c1cc(N)ccc1Cl + hydrogen chloride (Cl) | chlorination of the aromatic ring | -1.159 |
| COCNC(=O)c1cccc(N)c1 + chlorine (ClCl) → Nc1cccc(C(=O)NCOCCl)c1 + hydrogen chloride (Cl) | chlorination of a saturated carbon | -1.368 |
| COCNC(=O)c1cccc(N)c1 + chlorine (ClCl) → COC(Cl)NC(=O)c1cccc(N)c1 + hydrogen chloride (Cl) | chlorination of a saturated carbon | -1.389 |
| COCNC(=O)c1cccc(N)c1 + nitric acid (O[N+](=O)[O-]) → COCNC(=O)c1cc(N)ccc1[N+](=O)[O-] + water (O) | nitration of the aromatic ring with nitric acid | -1.130 |